Calculated geometry (isolated molecules, Å, at the energy minimum):

29
C9H18O2
C 0.0099 0.8810 -1.1331
C -0.5523 -0.2876 -0.3263
O 0.5798 -1.0119 2.2990
C 0.0308 -0.3513 -3.3519
H -1.3959 -0.7811 -0.8088
H 0.6672 -0.6097 -4.2026
C -0.0623 1.5958 1.1740
H 0.2387 -1.0283 -0.1771
H 1.6830 -0.1073 -2.0402
H -0.6968 2.4814 1.2098
O -1.0906 0.4126 -3.7846
C 0.8142 0.4774 -2.3576
H -1.5708 -0.1003 -4.4352
H -1.3893 -1.5452 2.0054
H -1.9905 0.6107 1.0069
C 0.7774 -1.9672 3.3117
H 1.0980 2.6364 -0.3806
H 1.8432 -2.1714 3.3630
H 0.4363 -1.5949 4.2830
C -0.7797 -0.6483 2.1806
H 0.5255 1.5729 2.0902
C 0.8241 1.6264 -0.0759
H 1.7466 1.0705 0.1120
H 1.1909 1.3687 -2.8648
H -0.8209 1.5166 -1.4527
H -1.1209 -0.1912 3.1188
H 0.2433 -2.8963 3.0883
C -0.9372 0.3232 1.0308
H -0.3017 -1.2816 -2.8820
SMILES: COC[C@H]1CC[C@@H](CCO)C1

21
C4H10N2O4S
O -2.6118 -0.0390 1.3420
S -1.6110 -0.6208 0.5103
O 1.9893 -1.3470 1.0717
O 1.1993 -0.4542 -0.8273
C 3.0958 -1.8568 0.3128
H -0.0623 2.3092 -1.2253
H 3.6279 -1.0415 -0.1690
C -0.0358 -0.1695 1.2177
H -0.0183 0.9179 1.2627
H -0.9927 -0.2435 -1.5634
H 2.7374 -2.5506 -0.4422
H -2.8030 1.7584 -0.3826
H -0.0072 -0.6119 2.2096
C -1.9480 1.5383 -1.0151
N -1.7108 0.1069 -0.9417
C 1.0974 -0.6624 0.3586
H -2.2230 1.7384 -2.0522
N -0.8126 2.3246 -0.5464
H -1.0878 3.2890 -0.4180
O -1.5519 -2.0240 0.2661
H 3.7294 -2.3616 1.0317
SMILES: COC(=O)CS(=O)(=O)NCN

28
C13H10N2O3
H 0.0178 -0.0530 2.0316
C 2.4973 -1.8180 1.3301
H 3.9490 -2.3123 2.3874
C 3.1010 -1.0062 -0.9834
C -0.3637 -1.5029 0.5077
C -0.7636 1.8870 0.4326
H -1.5537 -0.8729 2.1330
H 4.1532 -1.1195 -0.7682
C -1.3131 2.8813 -0.3707
H 0.2009 2.0415 0.8992
H -2.9769 3.4555 -1.5985
C -2.6853 0.4992 0.0327
N 2.8113 -0.5505 -2.1965
H -0.7745 3.8053 -0.5259
H -3.2139 -0.4332 0.1846
C 2.1369 -1.3255 -0.0232
C -3.2358 1.4913 -0.7689
C 0.8109 -1.1680 -0.3785
O 1.6923 -2.0303 2.2005
O 3.8177 -1.9927 1.4854
C 0.5742 -0.6914 -1.6728
H -0.4366 -0.5380 -2.0260
H -4.1983 1.3336 -1.2345
O -0.9558 -2.5419 0.3372
N 1.5327 -0.3911 -2.5420
C -2.5495 2.6848 -0.9735
C -0.8294 -0.4230 1.4569
C -1.4451 0.6906 0.6437
SMILES: O=C(O)c1cnncc1C(=O)Cc1ccccc1